Computed bond dissociation enthalpy by substituent (isolated molecules, 298.15 K, ±0.5 kcal/mol)

{"substituent": "tert-butyl", "molecule": "CC(O)CC(C)(C)C", "product": "[CH2]C(O)CC(C)(C)C + [H]", "bond_dissociation_enthalpy_kcal_per_mol": 101.9}
{"substituent": "benzyl", "molecule": "CC(O)CCc1ccccc1", "product": "[CH2]C(O)CCc1ccccc1 + [H]", "bond_dissociation_enthalpy_kcal_per_mol": 102.0}
{"substituent": "isopropyl", "molecule": "CC(C)CC(C)O", "product": "[CH2]C(O)CC(C)C + [H]", "bond_dissociation_enthalpy_kcal_per_mol": 102.1}
{"substituent": "ethyl", "molecule": "CCCC(C)O", "product": "[CH2]C(O)CCC + [H]", "bond_dissociation_enthalpy_kcal_per_mol": 102.1}
{"substituent": "hydroxy", "molecule": "CC(O)CO", "product": "[CH2]C(O)CO + [H]", "bond_dissociation_enthalpy_kcal_per_mol": 102.1}
{"substituent": "methyl", "molecule": "CCC(C)O", "product": "[CH2]C(O)CC + [H]", "bond_dissociation_enthalpy_kcal_per_mol": 102.1}
{"substituent": "H", "molecule": "CC(C)O (2-propanol)", "product": "[CH2]C(C)O + [H]", "bond_dissociation_enthalpy_kcal_per_mol": 102.2}
{"substituent": "aminomethyl", "molecule": "CC(O)CCN", "product": "[CH2]C(O)CCN + [H]", "bond_dissociation_enthalpy_kcal_per_mol": 102.6}
{"substituent": "hydroxymethyl", "molecule": "CC(O)CCO", "product": "[CH2]C(O)CCO + [H]", "bond_dissociation_enthalpy_kcal_per_mol": 102.7}
{"substituent": "bromo", "molecule": "CC(O)CBr", "product": "[CH2]C(O)CBr + [H]", "bond_dissociation_enthalpy_kcal_per_mol": 102.7}
{"substituent": "dimethylamino", "molecule": "CC(O)CN(C)C", "product": "[CH2]C(O)CN(C)C + [H]", "bond_dissociation_enthalpy_kcal_per_mol": 102.7}
{"substituent": "methoxy", "molecule": "COCC(C)O", "product": "[CH2]C(O)COC + [H]", "bond_dissociation_enthalpy_kcal_per_mol": 102.8}
{"substituent": "acetyl", "molecule": "CC(=O)CC(C)O", "product": "[CH2]C(O)CC(C)=O + [H]", "bond_dissociation_enthalpy_kcal_per_mol": 102.8}
{"substituent": "chloro", "molecule": "CC(O)CCl", "product": "[CH2]C(O)CCl + [H]", "bond_dissociation_enthalpy_kcal_per_mol": 102.8}
{"substituent": "cyclopropyl", "molecule": "CC(O)CC1CC1", "product": "[CH2]C(O)CC1CC1 + [H]", "bond_dissociation_enthalpy_kcal_per_mol": 102.8}
{"substituent": "acetoxy", "molecule": "CC(=O)OCC(C)O", "product": "[CH2]C(O)COC(C)=O + [H]", "bond_dissociation_enthalpy_kcal_per_mol": 102.9}
{"substituent": "ethynyl", "molecule": "C#CCC(C)O", "product": "C#CCC([CH2])O + [H]", "bond_dissociation_enthalpy_kcal_per_mol": 103.0}
{"substituent": "carboxy", "molecule": "CC(O)CC(=O)O", "product": "[CH2]C(O)CC(=O)O + [H]", "bond_dissociation_enthalpy_kcal_per_mol": 103.0}
{"substituent": "nitro", "molecule": "CC(O)C[N+](=O)[O-]", "product": "[CH2]C(O)C[N+](=O)[O-] + [H]", "bond_dissociation_enthalpy_kcal_per_mol": 103.0}
{"substituent": "methylsulfonyl", "molecule": "CC(O)CS(C)(=O)=O", "product": "[CH2]C(O)CS(C)(=O)=O + [H]", "bond_dissociation_enthalpy_kcal_per_mol": 103.1}

{"substituent": "aminomethyl", "molecule": "C#Cc1ccc2nc(CN)[nH]c2c1", "product": "C#Cc1c[c]c2nc(CN)[nH]c2c1 + [H]", "bond_dissociation_enthalpy_kcal_per_mol": 114.6}
{"substituent": "hydroxymethyl", "molecule": "C#Cc1ccc2nc(CO)[nH]c2c1", "product": "C#Cc1c[c]c2nc(CO)[nH]c2c1 + [H]", "bond_dissociation_enthalpy_kcal_per_mol": 114.6}
{"substituent": "dimethylamino", "molecule": "C#Cc1ccc2nc(N(C)C)[nH]c2c1", "product": "C#Cc1c[c]c2nc(N(C)C)[nH]c2c1 + [H]", "bond_dissociation_enthalpy_kcal_per_mol": 114.6}
{"substituent": "cyclopropyl", "molecule": "C#Cc1ccc2nc(C3CC3)[nH]c2c1", "product": "C#Cc1c[c]c2nc(C3CC3)[nH]c2c1 + [H]", "bond_dissociation_enthalpy_kcal_per_mol": 114.6}
{"substituent": "ethyl", "molecule": "C#Cc1ccc2nc(CC)[nH]c2c1", "product": "C#Cc1c[c]c2nc(CC)[nH]c2c1 + [H]", "bond_dissociation_enthalpy_kcal_per_mol": 114.6}
{"substituent": "benzyl", "molecule": "C#Cc1ccc2nc(Cc3ccccc3)[nH]c2c1", "product": "C#Cc1c[c]c2nc(Cc3ccccc3)[nH]c2c1 + [H]", "bond_dissociation_enthalpy_kcal_per_mol": 114.6}
{"substituent": "amino", "molecule": "C#Cc1ccc2nc(N)[nH]c2c1", "product": "C#Cc1c[c]c2nc(N)[nH]c2c1 + [H]", "bond_dissociation_enthalpy_kcal_per_mol": 114.6}
{"substituent": "phenyl", "molecule": "C#Cc1ccc2nc(-c3ccccc3)[nH]c2c1", "product": "C#Cc1c[c]c2nc(-c3ccccc3)[nH]c2c1 + [H]", "bond_dissociation_enthalpy_kcal_per_mol": 114.7}
{"substituent": "H", "molecule": "C#Cc1ccc2nc[nH]c2c1", "product": "C#Cc1c[c]c2nc[nH]c2c1 + [H]", "bond_dissociation_enthalpy_kcal_per_mol": 114.7}
{"substituent": "hydroxy", "molecule": "C#Cc1ccc2nc(O)[nH]c2c1", "product": "C#Cc1c[c]c2nc(O)[nH]c2c1 + [H]", "bond_dissociation_enthalpy_kcal_per_mol": 114.8}
{"substituent": "acetoxy", "molecule": "C#Cc1ccc2nc(OC(C)=O)[nH]c2c1", "product": "C#Cc1c[c]c2nc(OC(C)=O)[nH]c2c1 + [H]", "bond_dissociation_enthalpy_kcal_per_mol": 114.9}
{"substituent": "ethynyl", "molecule": "C#Cc1ccc2nc(C#C)[nH]c2c1", "product": "C#Cc1c[c]c2nc(C#C)[nH]c2c1 + [H]", "bond_dissociation_enthalpy_kcal_per_mol": 115.0}
{"substituent": "methoxycarbonyl", "molecule": "C#Cc1ccc2nc(C(=O)OC)[nH]c2c1", "product": "C#Cc1c[c]c2nc(C(=O)OC)[nH]c2c1 + [H]", "bond_dissociation_enthalpy_kcal_per_mol": 115.0}
{"substituent": "bromo", "molecule": "C#Cc1ccc2nc(Br)[nH]c2c1", "product": "C#Cc1c[c]c2nc(Br)[nH]c2c1 + [H]", "bond_dissociation_enthalpy_kcal_per_mol": 115.1}
{"substituent": "chloro", "molecule": "C#Cc1ccc2nc(Cl)[nH]c2c1", "product": "C#Cc1c[c]c2nc(Cl)[nH]c2c1 + [H]", "bond_dissociation_enthalpy_kcal_per_mol": 115.1}
{"substituent": "formyl", "molecule": "C#Cc1ccc2nc(C=O)[nH]c2c1", "product": "C#Cc1c[c]c2nc(C=O)[nH]c2c1 + [H]", "bond_dissociation_enthalpy_kcal_per_mol": 115.1}
{"substituent": "carboxy", "molecule": "C#Cc1ccc2nc(C(=O)O)[nH]c2c1", "product": "C#Cc1c[c]c2nc(C(=O)O)[nH]c2c1 + [H]", "bond_dissociation_enthalpy_kcal_per_mol": 115.1}
{"substituent": "methylsulfonyl", "molecule": "C#Cc1ccc2nc(S(C)(=O)=O)[nH]c2c1", "product": "C#Cc1c[c]c2nc(S(C)(=O)=O)[nH]c2c1 + [H]", "bond_dissociation_enthalpy_kcal_per_mol": 115.1}
{"substituent": "trifluoromethyl", "molecule": "C#Cc1ccc2nc(C(F)(F)F)[nH]c2c1", "product": "C#Cc1c[c]c2nc(C(F)(F)F)[nH]c2c1 + [H]", "bond_dissociation_enthalpy_kcal_per_mol": 115.2}
{"substituent": "nitro", "molecule": "C#Cc1ccc2nc([N+](=O)[O-])[nH]c2c1", "product": "C#Cc1c[c]c2nc([N+](=O)[O-])[nH]c2c1 + [H]", "bond_dissociation_enthalpy_kcal_per_mol": 115.5}

{"substituent": "methylthio", "molecule": "C=CCNc1cccc(SC)c1", "product": "C=C[CH]Nc1cccc(SC)c1 + [H]", "bond_dissociation_enthalpy_kcal_per_mol": 76.4}
{"substituent": "hydroxymethyl", "molecule": "C=CCNc1cccc(CO)c1", "product": "C=C[CH]Nc1cccc(CO)c1 + [H]", "bond_dissociation_enthalpy_kcal_per_mol": 76.7}
{"substituent": "H", "molecule": "C=CCNc1ccccc1", "product": "C=C[CH]Nc1ccccc1 + [H]", "bond_dissociation_enthalpy_kcal_per_mol": 77.0}
{"substituent": "dimethylamino", "molecule": "C=CCNc1cccc(N(C)C)c1", "product": "C=C[CH]Nc1cccc(N(C)C)c1 + [H]", "bond_dissociation_enthalpy_kcal_per_mol": 77.0}
{"substituent": "aminomethyl", "molecule": "C=CCNc1cccc(CN)c1", "product": "C=C[CH]Nc1cccc(CN)c1 + [H]", "bond_dissociation_enthalpy_kcal_per_mol": 77.0}
{"substituent": "isopropyl", "molecule": "C=CCNc1cccc(C(C)C)c1", "product": "C=C[CH]Nc1cccc(C(C)C)c1 + [H]", "bond_dissociation_enthalpy_kcal_per_mol": 77.3}
{"substituent": "methoxycarbonyl", "molecule": "C=CCNc1cccc(C(=O)OC)c1", "product": "C=C[CH]Nc1cccc(C(=O)OC)c1 + [H]", "bond_dissociation_enthalpy_kcal_per_mol": 77.3}
{"substituent": "acetoxy", "molecule": "C=CCNc1cccc(OC(C)=O)c1", "product": "C=C[CH]Nc1cccc(OC(C)=O)c1 + [H]", "bond_dissociation_enthalpy_kcal_per_mol": 77.4}
{"substituent": "phenyl", "molecule": "C=CCNc1cccc(-c2ccccc2)c1", "product": "C=C[CH]Nc1cccc(-c2ccccc2)c1 + [H]", "bond_dissociation_enthalpy_kcal_per_mol": 77.4}
{"substituent": "mercapto", "molecule": "C=CCNc1cccc(S)c1", "product": "C=C[CH]Nc1cccc(S)c1 + [H]", "bond_dissociation_enthalpy_kcal_per_mol": 77.4}
{"substituent": "bromo", "molecule": "C=CCNc1cccc(Br)c1", "product": "C=C[CH]Nc1cccc(Br)c1 + [H]", "bond_dissociation_enthalpy_kcal_per_mol": 77.6}
{"substituent": "carboxy", "molecule": "C=CCNc1cccc(C(=O)O)c1", "product": "C=C[CH]Nc1cccc(C(=O)O)c1 + [H]", "bond_dissociation_enthalpy_kcal_per_mol": 77.6}
{"substituent": "fluoro", "molecule": "C=CCNc1cccc(F)c1", "product": "C=C[CH]Nc1cccc(F)c1 + [H]", "bond_dissociation_enthalpy_kcal_per_mol": 77.7}
{"substituent": "trifluoromethyl", "molecule": "C=CCNc1cccc(C(F)(F)F)c1", "product": "C=C[CH]Nc1cccc(C(F)(F)F)c1 + [H]", "bond_dissociation_enthalpy_kcal_per_mol": 77.9}
{"substituent": "carbamoyl", "molecule": "C=CCNc1cccc(C(N)=O)c1", "product": "C=C[CH]Nc1cccc(C(N)=O)c1 + [H]", "bond_dissociation_enthalpy_kcal_per_mol": 78.0}
{"substituent": "cyano", "molecule": "C=CCNc1cccc(C#N)c1", "product": "C=C[CH]Nc1cccc(C#N)c1 + [H]", "bond_dissociation_enthalpy_kcal_per_mol": 78.0}
{"substituent": "formyl", "molecule": "C=CCNc1cccc(C=O)c1", "product": "C=C[CH]Nc1cccc(C=O)c1 + [H]", "bond_dissociation_enthalpy_kcal_per_mol": 78.0}
{"substituent": "nitro", "molecule": "C=CCNc1cccc([N+](=O)[O-])c1", "product": "C=C[CH]Nc1cccc([N+](=O)[O-])c1 + [H]", "bond_dissociation_enthalpy_kcal_per_mol": 78.1}
{"substituent": "acetamido", "molecule": "C=CCNc1cccc(NC(C)=O)c1", "product": "C=C[CH]Nc1cccc(NC(C)=O)c1 + [H]", "bond_dissociation_enthalpy_kcal_per_mol": 78.2}
{"substituent": "methylsulfonyl", "molecule": "C=CCNc1cccc(S(C)(=O)=O)c1", "product": "C=C[CH]Nc1cccc(S(C)(=O)=O)c1 + [H]", "bond_dissociation_enthalpy_kcal_per_mol": 78.2}